# Reaction thermochemistry, calculated (gas phase, 298.15 K, ±0.5 to 1.1 kcal/mol)

reaction,type,heat of reaction (kcal/mol),Gibbs energy of reaction (kcal/mol)
CCc1cc2cncnc2cc1C(=O)C1CCCC1P(C)C + [H][H] = CCc1cc2cncnc2cc1C(O)C1CCCC1P(C)C,hydrogenation of the C=O bond,-12.8,-3.7
C=CC(C)(C)CO + Br = CC(Br)C(C)(C)CO,addition of hydrogen bromide to the C=C bond,-18.7,-7.6
OCc1cscc1Cc1ccccc1 + C = CO + Cc1cscc1Cc1ccccc1,exchange of groups with methane,5.4,2.8
CC(C)(C)c1cccc(S(C)(=O)=O)c1 + O[N+](=O)[O-] = CC(C)(C)c1cc(S(C)(=O)=O)ccc1[N+](=O)[O-] + O,nitration of the aromatic ring with nitric acid,-22.0,-20.5
O=S(=O)(O)Cc1ccco1 + ClCl = O=S(=O)(O)C(Cl)c1ccco1 + Cl,chlorination of a saturated carbon,-22.4,-21.8
Clc1cscc1C1CC1 + [H][H] = CCCc1cscc1Cl,opening of the three-membered ring with hydrogen,-36.5,-28.6
CC(=O)C=C(O)N(C)C + [H][H] = CC(=O)CC(O)N(C)C,hydrogenation of the C=C bond,-4.6,4.7
C=CN1CCC(Br)CC1 = C=CN1CC=CCC1 + Br,loss of hydrogen bromide,17.9,7.0